Conformers, calculated (gas phase, atoms numbered as in the SMILES, hydrogens last, machine-learned potential, ±0.1 kcal/mol):

**O=C(O)c1cccc(CNc2cccc3nc(F)cnc23)c1Cl**

conformer: shape | relative energy (kcal/mol)
1: O1-C2-O3-H24 -2°; O1-C2-C4-C5 -34°; C7-C8-C9-N10 -4°; C8-C9-N10-C11 -84°; C9-N10-C11-C12 15° | 0.00
2: O1-C2-O3-H24 1°; O1-C2-C4-C5 -148°; C7-C8-C9-N10 -98°; C8-C9-N10-C11 -172°; C9-N10-C11-C12 -18° | 1.38
3: O1-C2-O3-H24 -1°; O1-C2-C4-C5 149°; C7-C8-C9-N10 -12°; C8-C9-N10-C11 176°; C9-N10-C11-C12 -20° | 1.75
4: O1-C2-O3-H24 1°; O1-C2-C4-C5 -148°; C7-C8-C9-N10 -12°; C8-C9-N10-C11 178°; C9-N10-C11-C12 -21° | 1.82
5: O1-C2-O3-H24 -2°; O1-C2-C4-C5 -37°; C7-C8-C9-N10 11°; C8-C9-N10-C11 -178°; C9-N10-C11-C12 19° | 2.21

**CC[C@H](Br)CCC(F)F**

1: C1-C2-C3-Br4 -64°; C2-C3-C5-C6 -174°; C3-C5-C6-C7 179°; C5-C6-C7-F8 -61° | 0.00
2: C1-C2-C3-Br4 -64°; C2-C3-C5-C6 179°; C3-C5-C6-C7 53°; C5-C6-C7-F8 54° | 0.11
3: C1-C2-C3-Br4 -67°; C2-C3-C5-C6 57°; C3-C5-C6-C7 179°; C5-C6-C7-F8 60° | 0.64
4: C1-C2-C3-Br4 -172°; C2-C3-C5-C6 177°; C3-C5-C6-C7 54°; C5-C6-C7-F8 172° | 0.75
5: C1-C2-C3-Br4 67°; C2-C3-C5-C6 -178°; C3-C5-C6-C7 54°; C5-C6-C7-F8 55° | 0.86

**CO[C@]1(C)CCCC[C@@H]1SC**

1: C1-O2-C3-C4 61°; C8-C9-S10-C11 -48°; O2 on C3 axial; C4 on C3 equatorial; S10 on C9 equatorial | 0.00
2: C1-O2-C3-C4 56°; C8-C9-S10-C11 82°; O2 on C3 axial; C4 on C3 equatorial; S10 on C9 equatorial | 0.48
3: C1-O2-C3-C4 -62°; C8-C9-S10-C11 81°; O2 on C3 axial; C4 on C3 equatorial; S10 on C9 equatorial | 1.53
4: C1-O2-C3-C4 -22°; C8-C9-S10-C11 -40°; O2 on C3 axial; C4 on C3 equatorial; S10 on C9 equatorial | 2.07
5: C1-O2-C3-C4 154°; C8-C9-S10-C11 -55°; O2 on C3 axial; C4 on C3 equatorial; S10 on C9 equatorial | 5.62

**CC(C)/C=C/[C@H]1CO1**

1: C1-C2-C4-C5 119°; C4-C5-C6-C7 -70° | 0.00
2: C1-C2-C4-C5 2°; C4-C5-C6-C7 -70° | 0.21
3: C1-C2-C4-C5 -2°; C4-C5-C6-C7 -70° | 0.24
4: C1-C2-C4-C5 -119°; C4-C5-C6-C7 84° | 2.45
5: C1-C2-C4-C5 -1°; C4-C5-C6-C7 83° | 2.68